A distorted molecule: calculated positions (Å) and forces (meV/Å, ±9); atoms in the order of the SMILES, hydrogens last

O=C1N[C@H](Oc2ccccc2)[C@H]1CF:

Energy above the relaxed shape: 2171 meV

atom x y z Fx Fy Fz
O1 -2.361 -2.497 2.314 1126 1437 -1372
C2 -1.640 -1.647 1.804 -797 -1139 2268
N3 -1.459 -1.114 0.566 -563 -343 293
C4 -0.494 -0.129 0.984 -22 1405 176
O5 0.752 -0.293 0.403 275 -290 853
C6 0.885 0.104 -0.869 -810 1064 -848
C7 2.126 0.015 -1.410 2372 -394 -1556
C8 2.378 0.355 -2.733 -4 350 -2234
C9 1.312 0.853 -3.565 -575 68 2558
C10 0.020 1.081 -3.025 11986 -6424 8372
C11 -0.112 0.675 -1.640 -1481 376 -1782
C12 -0.559 -0.685 2.402 2684 -3482 -1271
C13 -0.886 0.130 3.511 -5216 131 1655
F14 -2.127 0.856 3.190 1227 -445 59
H15 -1.996 -1.282 -0.261 8 158 -357
H16 -0.799 0.941 0.959 -78 -715 -397
H17 2.971 -0.365 -0.874 47 -199 615
H18 3.419 0.215 -3.245 -2052 287 1364
H19 1.489 1.211 -4.522 578 231 -1730
H20 -0.659 1.433 -3.471 -9470 4900 -6265
H21 -1.115 0.751 -1.266 -254 130 414
H22 0.427 -1.271 2.679 -1829 969 -734
H23 -0.249 0.850 3.817 2427 2298 457
H24 -1.204 -0.403 4.421 427 -375 -538